Torsional energies (calculated, isolated molecules, the rest relaxed at each angle, atoms numbered as in the SMILES, hydrogens last, machine-learned potential, ±0.1 kcal/mol)

**C=C=C[C@@H]1CO1**

| C2-C3-C4-C5 angle (degrees) | energy (kcal/mol) |
| --- | --- |
| 0 | 1.8 |
| 60 | 1.7 |
| 120 | 3.4 |
| 180 | 0.9 |
| 240 | 1.2 |
| 300 | 2.2 |

**CS(=O)(=O)c1ccc(-c2ccc(F)cc2)s1**

| C7-C8-C9-C10 angle (degrees) | energy (kcal/mol) |
| --- | --- |
| 0 | 0.5 |
| 60 | 1.0 |
| 120 | 0.9 |
| 180 | 0.5 |
| 240 | 0.9 |
| 300 | 1.0 |

**C=CC=S**

| C1-C2-C3-S4 angle (degrees) | energy (kcal/mol) |
| --- | --- |
| 0 | 2.6 |
| 60 | 5.4 |
| 120 | 5.9 |
| 180 | 0.0 |
| 240 | 5.9 |
| 300 | 5.4 |

**[C-]#[N+]Cc1ccco1**

| N2-C3-C4-C5 angle (degrees) | energy (kcal/mol) |
| --- | --- |
| 0 | 0.0 |
| 60 | 1.3 |
| 120 | 0.4 |
| 180 | 3.1 |
| 240 | 0.4 |
| 300 | 1.3 |